Isomers, computed (isolated molecules, 298.15 K)

C9H16O4S (±3 kJ/mol)

{"isomer": "CS(=O)(=O)[C@@H]1CC[C@@H](CC(=O)O)CC1", "enthalpy_above_the_lowest_of_these_kj_per_mol": 0}
{"isomer": "CC(=O)O[C@@H]1CC[C@@H](S(C)(=O)=O)CC1", "enthalpy_above_the_lowest_of_these_kj_per_mol": 25}
{"isomer": "COC(=O)[C@@H]1CC[C@@H](S(C)(=O)=O)CC1", "enthalpy_above_the_lowest_of_these_kj_per_mol": 46}

C12H23BN2O3S (±1.2 kJ/mol)

{"isomer": "CC(=O)[C@H]1CC[C@H]2SCNC[C@H](N(C)C)[C@]21B(O)O", "enthalpy_above_the_lowest_of_these_kj_per_mol": 0}
{"isomer": "CC(=O)[C@H]1CC[C@H]2SCNC[C@@H](N(C)C)[C@@]21B(O)O", "enthalpy_above_the_lowest_of_these_kj_per_mol": 15}
{"isomer": "CC(=O)[C@H]1CC[C@H]2SCNC[C@@H](N(C)C)[C@]21B(O)O", "enthalpy_above_the_lowest_of_these_kj_per_mol": 17}
{"isomer": "CC(=O)[C@H]1CC[C@H]2SCNC[C@H](N(C)C)[C@@]21B(O)O", "enthalpy_above_the_lowest_of_these_kj_per_mol": 25}

C12H11NO (±1 kJ/mol)

{"isomer": "N#Cc1ccc(/C=C/C=C/CO)cc1", "enthalpy_above_the_lowest_of_these_kj_per_mol": 0}
{"isomer": "N#Cc1ccc(/C=C/C=C\\CO)cc1", "enthalpy_above_the_lowest_of_these_kj_per_mol": 7}
{"isomer": "N#Cc1ccc(/C=C\\C=C\\CO)cc1", "enthalpy_above_the_lowest_of_these_kj_per_mol": 11}
{"isomer": "N#Cc1ccc(/C=C\\C=C/CO)cc1", "enthalpy_above_the_lowest_of_these_kj_per_mol": 19}

C9H10N6 (±1 kJ/mol)

{"isomer": "C(=C\\c1cn[nH]n1)/CCc1ncncn1", "enthalpy_above_the_lowest_of_these_kj_per_mol": 0}
{"isomer": "C(=C/c1cn[nH]n1)/CCc1ncncn1", "enthalpy_above_the_lowest_of_these_kj_per_mol": 3}

C7H14FN (±0.8 kJ/mol)

{"isomer": "CC(C)(C)[N@]1C[C@H]1CF", "enthalpy_above_the_lowest_of_these_kj_per_mol": 0}
{"isomer": "CC(C)(C)[N@]1C[C@@H]1CF", "enthalpy_above_the_lowest_of_these_kj_per_mol": 21}

C6H9ClO (±1.5 kJ/mol)

{"isomer": "CC#C[C@H](Cl)CCO", "enthalpy_above_the_lowest_of_these_kj_per_mol": 0}
{"isomer": "CC#CC[C@H](Cl)OC", "enthalpy_above_the_lowest_of_these_kj_per_mol": 17}
{"isomer": "C#CCC[C@H](Cl)OC", "enthalpy_above_the_lowest_of_these_kj_per_mol": 26}